**Bond lengths and angles, computed (isolated molecules, atoms numbered as in the SMILES, hydrogens last)**

**COC(=O)[C@@H]1CCC[C@@H]1[N+](=O)[O-]**

| bond | length (Å) |
| --- | --- |
| C1-O2 | 1.434 |
| O2-C3 | 1.336 |
| C3=O4 | 1.205 |
| C3-C5 | 1.508 |
| C5-C6 | 1.543 |
| C6-C7 | 1.545 |
| C7-C8 | 1.534 |
| C8-C9 | 1.526 |
| C9-N10 | 1.505 |
| N10=O11 | 1.223 |
| N10-O12 | 1.218 |
| C9-C5 | 1.522 |

| angle | value (degrees) |
| --- | --- |
| C1-O2-C3 | 114.3 |
| O2-C3-O4 | 124.1 |
| O2-C3-C5 | 112.2 |
| O4-C3-C5 | 123.7 |
| C3-C5-C6 | 118.0 |
| C3-C5-C9 | 112.7 |
| C6-C5-C9 | 106.4 |
| C5-C6-C7 | 105.5 |
| C6-C7-C8 | 105.7 |
| C7-C8-C9 | 104.1 |
| C8-C9-N10 | 107.8 |
| C8-C9-C5 | 103.1 |
| N10-C9-C5 | 111.6 |
| C9-N10-O11 | 118.2 |

**CO[C@@H]1CCC[C@@H]1Br**

| bond | length (Å) |
| --- | --- |
| C1-O2 | 1.411 |
| O2-C3 | 1.398 |
| C3-C4 | 1.526 |
| C4-C5 | 1.544 |
| C5-C6 | 1.541 |
| C6-C7 | 1.518 |
| C7-Br8 | 1.953 |
| C7-C3 | 1.532 |

| angle | value (degrees) |
| --- | --- |
| C1-O2-C3 | 112.9 |
| O2-C3-C4 | 110.3 |
| O2-C3-C7 | 117.4 |
| C4-C3-C7 | 104.3 |
| C3-C4-C5 | 105.7 |
| C4-C5-C6 | 105.6 |
| C5-C6-C7 | 104.7 |
| C6-C7-Br8 | 110.6 |
| C6-C7-C3 | 102.1 |
| Br8-C7-C3 | 110.4 |

**CO[C@@H]1CCC[C@@H]1C(=O)O**

| bond | length (Å) |
| --- | --- |
| C1-O2 | 1.410 |
| O2-C3 | 1.417 |
| C3-C4 | 1.524 |
| C4-C5 | 1.538 |
| C5-C6 | 1.547 |
| C6-C7 | 1.531 |
| C7-C8 | 1.503 |
| C8=O9 | 1.201 |
| C8-O10 | 1.353 |
| C7-C3 | 1.529 |

| angle | value (degrees) |
| --- | --- |
| C1-O2-C3 | 112.8 |
| O2-C3-C4 | 111.8 |
| O2-C3-C7 | 106.5 |
| C4-C3-C7 | 102.3 |
| C3-C4-C5 | 104.3 |
| C4-C5-C6 | 105.9 |
| C5-C6-C7 | 105.4 |
| C6-C7-C8 | 114.6 |
| C6-C7-C3 | 104.5 |
| C8-C7-C3 | 112.2 |
| C7-C8-O9 | 126.5 |
| C7-C8-O10 | 111.1 |
| O9-C8-O10 | 122.4 |

**CO[C@@H]1CCC[C@H]1C(=O)O**

| bond | length (Å) |
| --- | --- |
| C1-O2 | 1.411 |
| O2-C3 | 1.413 |
| C3-C4 | 1.521 |
| C4-C5 | 1.525 |
| C5-C6 | 1.529 |
| C6-C7 | 1.537 |
| C7-C8 | 1.501 |
| C8=O9 | 1.204 |
| C8-O10 | 1.353 |
| C7-C3 | 1.565 |

| angle | value (degrees) |
| --- | --- |
| C1-O2-C3 | 112.7 |
| O2-C3-C4 | 107.8 |
| O2-C3-C7 | 111.2 |
| C4-C3-C7 | 104.3 |
| C3-C4-C5 | 103.7 |
| C4-C5-C6 | 102.3 |
| C5-C6-C7 | 104.9 |
| C6-C7-C8 | 113.5 |
| C6-C7-C3 | 105.9 |
| C8-C7-C3 | 109.9 |
| C7-C8-O9 | 126.4 |
| C7-C8-O10 | 111.5 |
| O9-C8-O10 | 122.0 |

**CO[C@@H]1CCC[C@@H]1C(F)(F)F**

| bond | length (Å) |
| --- | --- |
| C1-O2 | 1.410 |
| O2-C3 | 1.414 |
| C3-C4 | 1.527 |
| C4-C5 | 1.542 |
| C5-C6 | 1.547 |
| C6-C7 | 1.532 |
| C7-C8 | 1.507 |
| C8-F9 | 1.346 |
| C8-F10 | 1.331 |
| C8-F11 | 1.342 |
| C7-C3 | 1.525 |

| angle | value (degrees) |
| --- | --- |
| C1-O2-C3 | 112.7 |
| O2-C3-C4 | 111.6 |
| O2-C3-C7 | 108.0 |
| C4-C3-C7 | 101.5 |
| C3-C4-C5 | 104.6 |
| C4-C5-C6 | 106.0 |
| C5-C6-C7 | 104.5 |
| C6-C7-C8 | 114.7 |
| C6-C7-C3 | 104.0 |
| C8-C7-C3 | 115.6 |
| C7-C8-F9 | 110.2 |
| C7-C8-F10 | 114.2 |
| C7-C8-F11 | 111.3 |
| F9-C8-F10 | 106.7 |

**CO[C@@H]1CCC[C@H]1C(N)=O**

| bond | length (Å) |
| --- | --- |
| C1-O2 | 1.413 |
| O2-C3 | 1.415 |
| C3-C4 | 1.524 |
| C4-C5 | 1.527 |
| C5-C6 | 1.539 |
| C6-C7 | 1.537 |
| C7-C8 | 1.519 |
| C8-N9 | 1.360 |
| C8=O10 | 1.216 |
| C7-C3 | 1.537 |

| angle | value (degrees) |
| --- | --- |
| C1-O2-C3 | 112.5 |
| O2-C3-C4 | 116.2 |
| O2-C3-C7 | 109.0 |
| C4-C3-C7 | 103.9 |
| C3-C4-C5 | 101.7 |
| C4-C5-C6 | 104.2 |
| C5-C6-C7 | 105.5 |
| C6-C7-C8 | 114.6 |
| C6-C7-C3 | 105.8 |
| C8-C7-C3 | 111.5 |
| C7-C8-N9 | 113.3 |
| C7-C8-O10 | 123.9 |
| N9-C8-O10 | 122.8 |